**Calculated enthalpies of isomers (gas phase, 298.15 K)**

**C11H13NO3 (±0.2 kcal/mol)**

isomer: ΔH relative to the lowest isomer listed (kcal/mol)
COc1ccc(/C(CC(C)=O)=N\O)cc1: 2.6
COc1ccc(/C(CC(C)=O)=N/O)cc1: 0.0

**C6H13N3 (±0.19 kcal/mol)**

NN[C@]12CC[C@H]1CNC2: 0.0
NN[C@]12CC[C@@H]1CNC2: 25.6

**C13H26NP (±0.7 kcal/mol)**

CP(C)C1CC[C@H]2CCNCC[C@@H]2CC1: 0.0
CP(C)[C@H]1CCCC[C@@H]2NCCCC[C@@H]12: 0.5

**C7H11ClF4N2OS (±0.3 kcal/mol)**

N[C@]1(Cl)C[C@H](F)[C@](N)(SCOC(F)(F)F)C1: 1.7
N[C@]1(Cl)C[C@@H](F)[C@@](N)(SCOC(F)(F)F)C1: 0.8
N[C@]1(Cl)C[C@@H](F)[C@](N)(SCOC(F)(F)F)C1: 1.0
N[C@]1(Cl)C[C@H](F)[C@@](N)(SCOC(F)(F)F)C1: 0.0

**C13H18S (±0.2 kcal/mol)**

CC(C)[C@H]1C=CCC[C@@H]1c1cccs1: 0.0
CC(C)[C@H]1C=CCC[C@H]1c1cccs1: 1.9

**C12H17N3O2S2 (±0.3 kcal/mol)**

Nc1nccnc1S(=O)(=O)[C@H]1CCC[C@H]2S[C@H]2CC1: 0.0
Nc1nccnc1S(=O)(=O)[C@H]1CCC[C@@H]2S[C@@H]2CC1: 0.3
Nc1nccnc1S(=O)(=O)[C@H]1CCC[C@@H]2S[C@H]2CC1: 6.8
Nc1nccnc1S(=O)(=O)[C@H]1CCC[C@H]2S[C@@H]2CC1: 2.5